Distorted molecules: calculated positions (Å) and forces (eV/Å, ±0.009); atoms in the order of the SMILES, hydrogens last

C=C/C=C(/C#CC)C(=O)c1ccc(F)cc1:

Energy above the relaxed shape: 6.52 eV

atom,x (Å),y (Å),z (Å),Fx (eV/Å),Fy (eV/Å),Fz (eV/Å)
C1,-0.69,2.37,-4.01,-6.44,6.00,-7.87
C2,-0.31,1.80,-3.00,10.36,-5.44,7.34
C3,-0.74,1.79,-1.64,-5.86,3.36,-6.55
C4,-0.44,1.30,-0.55,6.32,-5.19,5.81
C5,-1.06,1.08,0.69,-2.60,1.64,2.53
C6,-1.66,1.18,1.77,0.21,-0.60,-0.88
C7,-2.44,1.15,3.06,-3.26,-5.09,-4.62
C8,0.94,0.62,-0.53,5.35,1.91,0.24
O9,2.06,1.26,-0.82,-5.17,-2.30,0.78
C10,1.12,-0.75,0.06,2.93,0.22,0.42
C11,2.44,-1.15,0.51,-0.84,-3.65,0.91
C12,2.74,-2.54,1.08,-16.86,8.54,-4.41
C13,1.54,-3.27,1.08,0.59,-3.48,2.61
F14,1.68,-4.60,1.66,-0.11,1.99,-1.14
C15,0.22,-2.95,0.83,5.62,6.65,-2.59
C16,0.08,-1.63,0.20,-1.36,-1.71,1.38
H17,-1.79,2.86,-3.84,2.45,-0.79,-1.17
H18,-0.14,2.50,-5.00,-1.05,-0.42,1.69
H19,0.85,1.44,-3.05,-2.61,0.37,-0.10
H20,-1.74,2.12,-1.64,-1.59,0.99,0.11
H21,-2.27,0.28,3.66,0.85,-0.62,0.30
H22,-3.63,1.02,2.92,2.50,0.44,-0.44
H23,-2.36,1.94,3.58,0.98,5.35,3.39
H24,3.29,-0.53,0.43,0.57,0.99,-0.29
H25,3.56,-2.80,1.16,13.27,-4.59,1.85
H26,-0.58,-3.48,0.88,-4.37,-3.79,0.75
H27,-0.90,-1.20,-0.02,0.09,-0.78,-0.08

Nc1ccc([C@@H](c2ccccc2)C(F)(F)F)cc1:

Energy above the relaxed shape: 2.90 eV

atom,x (Å),y (Å),z (Å),Fx (eV/Å),Fy (eV/Å),Fz (eV/Å)
N1,-0.16,-1.06,4.63,0.02,0.04,0.02
C2,0.08,-0.97,3.26,0.01,-0.01,0.01
C3,0.21,0.28,2.64,-0.01,0.03,0.02
C4,0.38,0.38,1.27,-0.01,-0.03,-0.05
C5,0.44,-0.76,0.47,-0.02,0.01,0.04
C6,0.65,-0.67,-1.02,0.22,0.05,-0.04
C7,-0.22,0.39,-1.67,1.22,-0.79,0.58
C8,-1.58,0.10,-1.79,5.75,-4.05,2.73
C9,-2.14,1.10,-2.31,-14.88,-3.45,-1.31
C10,-1.99,2.26,-2.76,3.70,6.20,-1.87
C11,-0.64,2.56,-2.64,0.92,1.31,-0.37
C12,0.24,1.64,-2.09,0.17,0.05,0.02
C13,2.13,-0.54,-1.34,0.04,-0.02,0.01
F14,2.35,-0.46,-2.66,-0.02,-0.01,0.02
F15,2.80,-1.62,-0.90,0.01,0.00,-0.01
F16,2.71,0.53,-0.78,-0.01,-0.01,-0.01
C17,0.32,-2.00,1.09,0.00,0.01,-0.05
C18,0.14,-2.11,2.46,0.00,-0.03,0.05
H19,0.18,-0.28,5.16,-0.02,-0.04,-0.03
H20,0.12,-1.94,5.04,0.00,0.00,0.00
H21,0.16,1.18,3.25,0.00,-0.01,0.00
H22,0.47,1.36,0.82,0.00,0.00,0.01
H23,0.38,-1.63,-1.46,0.00,0.02,0.00
H24,-1.94,-0.86,-1.45,-0.42,0.34,-0.22
H25,-3.51,0.77,-2.42,3.38,0.80,0.29
H26,-2.68,2.98,-3.18,-0.24,-0.51,0.17
H27,-0.27,3.52,-2.97,0.22,0.07,0.01
H28,1.29,1.90,-2.01,-0.04,-0.01,0.00
H29,0.37,-2.90,0.49,0.00,0.00,0.01
H30,0.03,-3.09,2.92,0.00,0.02,-0.01

C=NCCC(C)=O:

Energy above the relaxed shape: 0.38 eV

atom,x (Å),y (Å),z (Å),Fx (eV/Å),Fy (eV/Å),Fz (eV/Å)
C1,-0.03,0.00,-2.58,0.99,1.77,-2.01
N2,0.78,-0.49,-1.76,0.23,-0.44,1.10
C3,0.19,-1.35,-0.75,1.87,1.03,1.55
C4,0.38,-0.70,0.69,0.47,-0.29,-2.50
C5,-0.49,0.47,0.89,-3.43,1.39,-1.82
C6,-0.12,1.44,1.97,1.04,0.60,-0.80
O7,-1.52,0.67,0.17,2.94,-0.64,2.05
H8,-1.09,-0.19,-2.60,-0.52,-0.14,0.12
H9,0.41,0.70,-3.35,-0.82,-0.87,0.79
H10,0.75,-2.26,-0.76,0.08,-0.55,0.04
H11,-0.83,-1.51,-0.93,-1.56,-0.37,-0.14
H12,1.42,-0.39,0.81,0.02,-0.02,-0.03
H13,0.18,-1.41,1.44,-0.29,-0.83,0.85
H14,0.16,0.93,2.86,0.39,-0.49,0.59
H15,0.79,2.03,1.62,-0.96,-0.59,0.38
H16,-0.92,2.10,2.21,-0.46,0.44,-0.16